Molecules relaxed and distorted: calculated positions (Å); atoms in the order of the SMILES, hydrogens last

## O=C(/C=C/F)OCCl

Relaxed:
atom x y z
O1 0.331 -1.175 -0.691
C2 0.093 -0.207 -0.022
C3 1.040 0.520 0.834
C4 2.296 0.090 0.886
F5 3.207 0.698 1.634
O6 -1.137 0.374 0.048
C7 -2.116 -0.199 -0.779
Cl8 -2.040 0.479 -2.419
H9 0.706 1.380 1.391
H10 2.675 -0.762 0.341
H11 -3.075 0.072 -0.358
H12 -1.978 -1.269 -0.865

107.9 kJ/mol higher:
atom x y z
O1 0.278 -1.190 -0.734
C2 0.078 -0.224 -0.063
C3 1.014 0.683 0.820
C4 2.234 0.129 0.923
F5 3.222 0.599 1.683
O6 -1.086 0.442 0.067
C7 -2.117 -0.224 -0.642
Cl8 -2.088 0.523 -2.316
H9 0.570 1.491 1.326
H10 2.823 -0.637 0.347
H11 -3.175 -0.041 -0.340
H12 -1.946 -1.349 -0.919

## C=CC[C@@H](C#N)C(F)(F)F

282.2 kJ/mol higher:
atom x y z
C1 -1.879 -1.712 -0.888
C2 -1.152 -0.665 -1.048
C3 -0.746 0.204 0.115
C4 0.840 0.352 0.134
C5 1.273 0.809 -1.092
N6 1.825 1.219 -2.101
C7 1.308 0.949 1.365
F8 1.081 2.188 1.349
F9 1.002 0.407 2.572
F10 2.845 0.885 1.220
H11 -2.247 -2.327 -1.580
H12 -2.132 -2.128 0.246
H13 -0.977 -0.392 -1.950
H14 -1.145 -0.221 1.119
H15 -1.083 1.234 0.157
H16 1.247 -0.865 0.263

Relaxed:
atom x y z
C1 -1.933 -1.751 -0.808
C2 -1.211 -0.645 -0.978
C3 -0.679 0.176 0.156
C4 0.858 0.204 0.162
C5 1.381 0.796 -1.072
N6 1.750 1.259 -2.064
C7 1.400 0.961 1.366
F8 0.975 2.223 1.388
F9 0.995 0.374 2.495
F10 2.731 0.975 1.371
H11 -2.299 -2.316 -1.651
H12 -2.182 -2.113 0.181
H13 -0.978 -0.302 -1.979
H14 -1.016 -0.235 1.105
H15 -1.040 1.204 0.084
H16 1.245 -0.813 0.241